Bonds broken and formed, computed (gas phase, 298.15 K, bond dissociation enthalpies in kJ/mol, machine-learned potential, ±2 kJ/mol):

CON1CCC([N+](=O)[O-])C1 + ClCl → CON1CC(Cl)C([N+](=O)[O-])C1 + Cl; broken C-H in CON1CCC([N+](=O)[O-])C1 417.6, Cl-Cl in ClCl 242.0; formed C-Cl in CON1CC(Cl)C([N+](=O)[O-])C1 343.4, H-Cl in Cl 431.1; ΔH 659.6 - 774.5 = -114.9 kJ/mol